Distorted molecules: computed positions (Å), displacements from the relaxed shape (Å), forces (eV/Å, ±0.009) and work on the way back, half of force times distance (eV); atoms in the order of the SMILES, hydrogens last

**C[S@@](=O)C(=O)C(=O)c1ccco1**

Positions:
C1 -1.90 -2.63 0.30
S2 -0.69 -2.43 1.67
O3 0.13 -3.65 1.63
C4 0.31 -1.17 0.71
O5 1.37 -1.45 0.29
C6 -0.35 0.20 0.62
O7 -1.46 0.35 1.08
C8 0.37 1.26 -0.10
C9 1.58 1.31 -0.76
C10 1.71 2.65 -1.21
C11 0.58 3.32 -0.84
O12 -0.26 2.48 -0.17
H13 -2.49 -1.71 0.24
H14 -2.54 -3.41 0.61
H15 -1.42 -2.89 -0.61
H16 2.27 0.51 -0.83
H17 2.57 3.03 -1.77
H18 0.23 4.28 -0.95

Displacements:
C1 0.01 -0.01 -0.03
S2 -0.01 0.01 0.03
O3 -0.03 0.00 0.01
C4 0.00 0.00 0.00
O5 -0.03 0.00 -0.03
C6 0.00 -0.01 0.01
O7 -0.01 -0.01 -0.04
C8 0.01 0.00 0.00
C9 0.01 0.00 -0.03
C10 0.00 0.01 0.01
C11 0.01 0.03 0.01
O12 0.00 0.01 0.00
H13 0.00 0.00 0.00
H14 0.01 0.03 -0.03
H15 -0.02 0.00 -0.02
H16 0.00 0.02 -0.01
H17 0.04 -0.02 0.00
H18 0.01 -0.01 0.04

Forces:
C1 -0.14 1.43 1.05
S2 -0.37 -0.23 -0.85
O3 0.27 -0.14 0.25
C4 -1.65 0.29 0.89
O5 1.72 -0.49 -0.69
C6 0.35 0.74 -0.74
O7 -0.21 -0.05 0.28
C8 -0.28 0.12 -0.11
C9 -1.24 1.01 0.77
C10 0.90 0.23 -0.78
C11 0.37 -2.47 0.56
O12 0.70 -0.35 -0.08
H13 0.20 -0.09 -0.20
H14 -0.60 -0.98 0.42
H15 0.62 -0.09 -0.74
H16 0.57 -0.64 -0.15
H17 -0.70 -0.07 0.40
H18 -0.51 1.78 -0.29

Work:
C1 0.02
S2 0.01
O3 0.00
C4 0.00
O5 0.02
C6 0.01
O7 0.00
C8 0.00
C9 0.02
C10 0.00
C11 0.03
O12 0.00
H13 0.00
H14 0.02
H15 0.00
H16 0.01
H17 0.01
H18 0.02

Sum of the work: 0.18 eV. Energy above the relaxed shape: 0.20 eV

**Cc1ccc(C[C@@H](S)CO)cc1**

Positions:
C1 -0.70 -0.39 3.92
C2 -0.20 -0.11 2.57
C3 0.82 -0.74 2.01
C4 1.29 -0.39 0.80
C5 0.76 0.55 0.02
C6 1.22 0.83 -1.44
C7 0.56 -0.04 -2.51
S8 0.83 -1.79 -2.46
C9 -0.88 0.22 -2.73
O10 -1.46 -0.29 -3.77
C11 -0.27 1.20 0.46
C12 -0.79 0.92 1.73
H13 -1.85 -0.16 3.99
H14 -0.68 -1.36 4.15
H15 -0.25 0.31 4.69
H16 1.32 -1.45 2.66
H17 2.19 -1.05 0.40
H18 2.31 0.60 -1.47
H19 1.04 1.82 -1.66
H20 1.05 0.28 -3.51
H21 0.20 -2.01 -1.23
H22 -1.48 -0.07 -1.77
H23 -1.17 1.37 -2.84
H24 -1.35 -1.33 -3.82
H25 -0.78 1.94 -0.13
H26 -1.69 1.49 2.10

Displacements:
C1 0.07 -0.05 0.00
C2 0.06 -0.04 0.04
C3 -0.02 0.02 -0.01
C4 -0.04 0.10 0.05
C5 0.03 0.06 0.07
C6 -0.02 0.07 0.00
C7 0.01 0.00 0.05
S8 0.00 0.04 -0.02
C9 0.06 -0.04 -0.05
O10 0.05 0.06 0.05
C11 0.09 0.01 0.00
C12 0.06 0.01 0.00
H13 -0.02 -0.04 -0.01
H14 -0.07 0.02 -0.05
H15 0.00 0.03 0.04
H16 0.01 0.07 0.04
H17 0.01 -0.02 0.03
H18 0.00 0.05 0.02
H19 -0.06 0.00 0.01
H20 0.03 0.06 0.00
H21 -0.08 -0.02 0.00
H22 -0.03 -0.03 0.00
H23 -0.09 0.03 -0.03
H24 -0.06 -0.05 -0.05
H25 0.05 -0.02 0.00
H26 0.00 0.02 -0.01

Forces:
C1 -2.78 4.54 0.77
C2 -3.12 3.40 -1.20
C3 1.65 -1.58 1.53
C4 4.55 -3.77 -1.50
C5 2.62 -0.42 -4.88
C6 1.38 -3.50 2.09
C7 1.04 1.37 -2.11
S8 -0.22 -0.84 1.22
C9 -1.73 3.84 5.23
O10 -1.47 -5.41 -4.67
C11 -4.76 2.51 2.89
C12 -0.67 -0.11 1.35
H13 1.90 -0.11 -0.28
H14 0.79 -3.45 1.15
H15 -0.29 -1.18 -0.77
H16 0.27 -0.40 -0.38
H17 -1.67 1.51 0.67
H18 -0.60 0.44 -0.18
H19 -0.31 2.41 -0.61
H20 -0.41 -0.61 1.31
H21 0.53 0.20 -1.00
H22 1.05 0.35 -0.92
H23 1.22 -1.86 0.44
H24 -0.11 3.26 0.39
H25 0.02 0.16 -0.12
H26 1.11 -0.76 -0.42

Work:
C1 0.21
C2 0.19
C3 0.04
C4 0.32
C5 0.14
C6 0.14
C7 0.05
S8 0.03
C9 0.26
O10 0.32
C11 0.20
C12 0.02
H13 0.02
H14 0.09
H15 0.03
H16 0.02
H17 0.01
H18 -0.01
H19 -0.01
H20 0.02
H21 0.02
H22 0.02
H23 0.09
H24 0.09
H25 0.00
H26 0.01

Sum of the work: 2.32 eV. Energy above the relaxed shape: 2.20 eV

**O=P(O)(O)/C=C/Br**

Positions:
O1 -0.25 -0.87 -1.63
P2 0.57 -0.34 -0.55
O3 1.42 -1.46 0.21
O4 1.68 0.72 -0.90
C5 -0.33 0.53 0.71
C6 -1.54 0.72 0.74
Br7 -2.74 1.50 1.83
H8 1.02 -2.32 0.09
H9 2.26 0.44 -1.62
H10 0.20 0.94 1.57
H11 -2.18 0.23 -0.28

Displacements:
O1 0.00 0.00 0.00
P2 0.00 0.00 0.00
O3 0.00 0.00 0.00
O4 0.00 0.00 0.00
C5 0.00 0.00 0.00
C6 0.11 0.09 0.17
Br7 0.00 0.00 0.00
H8 0.00 0.00 0.00
H9 0.00 0.00 0.00
H10 0.00 0.00 0.00
H11 0.00 0.00 0.00

Forces:
O1 0.02 0.03 0.04
P2 -0.13 -0.06 -0.14
O3 -0.05 0.08 0.02
O4 -0.09 0.01 0.10
C5 7.46 -0.19 1.51
C6 -9.30 -2.05 -5.92
Br7 -0.52 0.88 1.42
H8 -0.01 0.00 0.00
H9 0.00 -0.02 -0.02
H10 0.81 -0.10 0.02
H11 1.82 1.41 2.96

Work:
O1 0.00
P2 0.00
O3 0.00
O4 0.00
C5 0.00
C6 1.11
Br7 0.00
H8 0.00
H9 0.00
H10 0.00
H11 0.00

Sum of the work: 1.11 eV. Energy above the relaxed shape: 1.20 eV

**COOC1CCCC1**

Positions:
C1 0.61 -0.67 2.63
O2 1.42 -0.78 1.51
O3 0.44 -1.23 0.58
C4 0.76 -0.41 -0.60
C5 -0.19 -0.74 -1.68
C6 -1.44 0.12 -1.30
C7 -0.88 1.17 -0.39
C8 0.58 1.15 -0.39
H9 0.00 -1.61 2.88
H10 1.45 -0.56 3.52
H11 0.10 0.19 2.62
H12 1.81 -0.63 -0.96
H13 -0.48 -1.88 -1.70
H14 0.19 -0.46 -2.71
H15 -2.19 -0.53 -0.79
H16 -1.96 0.50 -2.23
H17 -1.18 2.21 -0.79
H18 -1.39 1.10 0.55
H19 1.09 1.71 -1.22
H20 1.05 1.35 0.49

Displacements:
C1 -0.05 0.02 -0.07
O2 -0.01 0.13 -0.03
O3 -0.01 -0.04 0.09
C4 -0.07 -0.01 0.03
C5 0.00 0.00 0.02
C6 0.00 0.02 0.05
C7 0.05 -0.06 0.04
C8 -0.02 0.07 -0.01
H9 -0.05 -0.05 -0.05
H10 0.05 -0.02 0.03
H11 0.07 0.00 0.02
H12 -0.04 0.02 -0.06
H13 -0.09 -0.07 0.05
H14 -0.03 -0.02 -0.04
H15 -0.02 -0.02 0.04
H16 -0.04 0.02 0.02
H17 0.04 -0.01 0.00
H18 -0.04 -0.02 -0.02
H19 0.02 0.07 -0.03
H20 0.01 -0.06 -0.07

Forces:
C1 4.19 -3.39 4.04
O2 -0.29 -0.80 0.69
O3 0.38 1.41 -2.73
C4 2.70 -0.04 -1.00
C5 -1.94 -1.91 -1.22
C6 -1.00 -1.36 -1.64
C7 -2.62 4.11 -1.34
C8 0.56 -3.19 -1.96
H9 0.83 1.42 -0.66
H10 -2.09 -0.26 -1.87
H11 -2.38 2.91 -0.11
H12 -0.88 -0.11 0.94
H13 0.75 2.04 -0.06
H14 -0.21 -0.30 1.40
H15 0.60 0.56 -0.26
H16 0.64 -0.21 1.07
H17 0.02 -1.25 0.62
H18 0.22 -0.08 1.03
H19 -0.61 -0.66 0.65
H20 1.13 1.10 2.42

Work:
C1 0.28
O2 0.06
O3 0.15
C4 0.11
C5 0.01
C6 0.05
C7 0.22
C8 0.11
H9 0.04
H10 0.08
H11 0.08
H12 0.01
H13 0.11
H14 0.02
H15 0.02
H16 0.00
H17 -0.01
H18 0.01
H19 0.04
H20 0.11

Sum of the work: 1.51 eV. Energy above the relaxed shape: 1.55 eV